Reaction enthalpies from bond strengths (computed, isolated molecules, 298.15 K, bond dissociation enthalpies in kJ/mol, machine-learned potential, ±2 kJ/mol)

CC(C)(C)c1csc(Br)n1 + ammonia, N → NBr + CC(C)(C)c1cscn1: ΔH 93.9 kJ/mol
  broken: Br-C in CC(C)(C)c1csc(Br)n1 327.6, N-H in ammonia, N 448.6
  formed: Br-N in NBr 217.8, C-H in CC(C)(C)c1cscn1 464.5